Electron affinities of radicals, calculated (isolated molecules, 298.15 K, machine-learned potential, ±0.03 eV):

radical: anion | electron affinity (eV)
- [NH]Cc1ccc2cccnc2c1: [NH-]Cc1ccc2cccnc2c1 | 1.270
- [NH]Cc1ccc2ccc([N+](=O)[O-])nc2c1: [NH-]Cc1ccc2ccc([N+](=O)[O-])nc2c1 | 1.689
- [NH]c1ccc2ccc(-c3ccccc3)cc2n1: [NH-]c1ccc2ccc(-c3ccccc3)cc2n1 | 2.441